Conformers, calculated (isolated molecules, atoms numbered as in the SMILES, hydrogens last, ±0.1 kcal/mol)

**O=C[C@@H]1C[C@@H](NC(=O)[C@]23CCC[C@H]2CCC3)CC[C@H]1OC(F)(F)F**

conformer	shape	relative energy (kcal/mol)
1	O1-C2-C3-C4 132°; C4-C5-N6-C7 -74°; C5-N6-C7-O8 -6°; N6-C7-C9-C10 157°; C18-C19-O20-C21 -109°; C2 on C3 axial; N6 on C5 equatorial; O20 on C19 axial	0.00
2	O1-C2-C3-C4 135°; C4-C5-N6-C7 -160°; C5-N6-C7-O8 9°; N6-C7-C9-C10 -33°; C18-C19-O20-C21 -71°; C2 on C3 axial; N6 on C5 equatorial; O20 on C19 axial	0.45
3	O1-C2-C3-C4 0°; C4-C5-N6-C7 -165°; C5-N6-C7-O8 -2°; N6-C7-C9-C10 -36°; C18-C19-O20-C21 -105°; C2 on C3 equatorial; N6 on C5 axial; O20 on C19 equatorial	0.58
4	O1-C2-C3-C4 -8°; C4-C5-N6-C7 -165°; C5-N6-C7-O8 3°; N6-C7-C9-C10 -41°; C18-C19-O20-C21 -134°; C2 on C3 axial; N6 on C5 equatorial; O20 on C19 axial	0.62
5	O1-C2-C3-C4 126°; C4-C5-N6-C7 64°; C5-N6-C7-O8 -9°; N6-C7-C9-C10 52°; C18-C19-O20-C21 -109°; C2 on C3 axial; N6 on C5 equatorial; O20 on C19 axial	2.12

**NC(=O)C/C(=N\O)Oc1ccccc1**

conformer	shape	relative energy (kcal/mol)
1	H15-N1-C2-O3 172°; N1-C2-C4-C5 -54°; C2-C4-C5-N6 87°; C5-N6-O7-H19 174°; C4-C5-O8-C9 175°; hydrogen bond N1-H···O7 2.09 Å	0.00
2	H15-N1-C2-O3 6°; N1-C2-C4-C5 -52°; C2-C4-C5-N6 88°; C5-N6-O7-H19 174°; C4-C5-O8-C9 172°; hydrogen bond N1-H···O7 2.10 Å	0.02

**C[C@@H]1C[C@@H]2NCS[C@@H]2[C@H](C(=O)N[C@@H]2CCCCCO2)[C@H]1S(N)(=O)=O**

conformer	shape	relative energy (kcal/mol)
1	C8-C9-C10-O11 -114°; C9-C10-N12-C13 -164°; C10-N12-C13-C14 -171°; C9-C20-S21-N22 -62°; C20-S21-N22-H50 129°; hydrogen bond N5-H···O19 2.23 Å	0.00
2	C8-C9-C10-O11 -116°; C9-C10-N12-C13 -164°; C10-N12-C13-C14 -172°; C9-C20-S21-N22 -173°; C20-S21-N22-H50 111°; hydrogen bond N5-H···O19 2.19 Å	0.95
3	C8-C9-C10-O11 -122°; C9-C10-N12-C13 -171°; C10-N12-C13-C14 -147°; C9-C20-S21-N22 -171°; C20-S21-N22-H50 107°	2.91
4	C8-C9-C10-O11 -37°; C9-C10-N12-C13 174°; C10-N12-C13-C14 -147°; C9-C20-S21-N22 61°; C20-S21-N22-H50 -118°; hydrogen bond N5-H···O11 2.03 Å	4.24
5	C8-C9-C10-O11 -42°; C9-C10-N12-C13 175°; C10-N12-C13-C14 -70°; C9-C20-S21-N22 -163°; C20-S21-N22-H50 -115°; hydrogen bond N5-H···O11 2.01 Å	6.36

**C[C@@H]1C[C@@H]2NCS[C@H]2[C@@H](C(=O)N[C@@H]2CCCCCO2)[C@@H]1S(N)(=O)=O**

conformer	shape	relative energy (kcal/mol)
1	C8-C9-C10-O11 142°; C9-C10-N12-C13 -171°; C10-N12-C13-C14 -149°; C9-C20-S21-N22 153°; C20-S21-N22-H50 -113°; C1 on C2 equatorial; N5 on C4 equatorial; S7 on C8 equatorial; C10 on C9 axial; S21 on C20 axial	0.00
2	C8-C9-C10-O11 139°; C9-C10-N12-C13 -173°; C10-N12-C13-C14 -79°; C9-C20-S21-N22 153°; C20-S21-N22-H50 120°; C1 on C2 equatorial; N5 on C4 equatorial; S7 on C8 equatorial; C10 on C9 axial; S21 on C20 axial	0.83
3	C8-C9-C10-O11 142°; C9-C10-N12-C13 -176°; C10-N12-C13-C14 -76°; C9-C20-S21-N22 46°; C20-S21-N22-H50 -121°; C1 on C2 equatorial; N5 on C4 equatorial; S7 on C8 equatorial; C10 on C9 axial; S21 on C20 axial	1.45
4	C8-C9-C10-O11 130°; C9-C10-N12-C13 168°; C10-N12-C13-C14 59°; C9-C20-S21-N22 43°; C20-S21-N22-H50 -120°; C1 on C2 equatorial; N5 on C4 equatorial; S7 on C8 equatorial; C10 on C9 axial; S21 on C20 axial	1.66

**COC(=O)c1c(C(C)=O)ncn1CN**

conformer	shape	relative energy (kcal/mol)
1	C1-O2-C3-O4 8°; O2-C3-C5-C6 33°; C5-C6-C7-C8 -163°; C11-N12-C13-N14 101°; N12-C13-N14-H24 64°; hydrogen bond N14-H···O4 2.23 Å	0.00
2	C1-O2-C3-O4 -6°; O2-C3-C5-C6 -18°; C5-C6-C7-C8 156°; C11-N12-C13-N14 112°; N12-C13-N14-H24 -54°	0.96
3	C1-O2-C3-O4 8°; O2-C3-C5-C6 33°; C5-C6-C7-C8 -163°; C11-N12-C13-N14 96°; N12-C13-N14-H24 -160°; hydrogen bond N14-H···O4 2.27 Å	2.04

**OB(O)[C@@H](Br)CC1CCC1**

conformer	shape	relative energy (kcal/mol)
1	H11-O1-B2-O3 -180°; O1-B2-O3-H12 0°; O1-B2-C4-Br5 -3°; B2-C4-C6-C7 172°; C4-C6-C7-C8 -168°	0.00
2	H11-O1-B2-O3 1°; O1-B2-O3-H12 -175°; O1-B2-C4-Br5 158°; B2-C4-C6-C7 66°; C4-C6-C7-C8 168°	0.99
3	H11-O1-B2-O3 -178°; O1-B2-O3-H12 180°; O1-B2-C4-Br5 -9°; B2-C4-C6-C7 174°; C4-C6-C7-C8 -167°	3.07
4	H11-O1-B2-O3 4°; O1-B2-O3-H12 -4°; O1-B2-C4-Br5 90°; B2-C4-C6-C7 179°; C4-C6-C7-C8 -170°	4.85